A relaxed molecule: calculated positions (Å); atoms in no particular order

atom x y z
O1 -2.753 2.039 0.656
H2 1.633 -1.129 -2.864
C3 1.190 -0.873 0.502
H4 2.000 -2.265 1.921
F5 -2.757 0.561 -1.018
H6 -1.479 3.152 -0.539
H7 -1.304 3.271 1.244
H8 3.091 -3.695 0.228
H9 -0.590 1.487 2.370
F10 -3.630 2.492 -1.339
H11 0.543 0.303 -1.181
C12 1.097 -0.566 -0.862
C13 2.421 -2.490 -1.414
H14 0.741 -0.433 2.574
C15 -3.411 1.549 -0.414
C16 1.917 -2.010 0.873
Cl17 3.189 -3.486 -2.604
C18 2.532 -2.820 -0.070
O19 -0.479 1.644 0.301
C20 -1.474 2.607 0.398
C21 1.707 -1.369 -1.815
C22 -0.180 1.018 1.484
C23 0.572 -0.082 1.565
F24 -4.576 1.093 0.001

Bonds of each atom but hydrogen, with their lengths:
O1: C15 1.348, C20 1.423
C3: C12 1.401, C16 1.400, C23 1.462
F5: C15 1.330
F10: C15 1.339
C12: C3 1.401, H11 1.079, C21 1.387
C13: Cl17 1.731, C18 1.388, C21 1.388
C15: O1 1.348, F5 1.330, F10 1.339, F24 1.318
C16: C3 1.400, H4 1.082, C18 1.387
Cl17: C13 1.731
C18: H8 1.080, C13 1.388, C16 1.387
O19: C20 1.388, C22 1.371
C20: O1 1.423, H6 1.084, H7 1.089, O19 1.388
C21: H2 1.079, C12 1.387, C13 1.388
C22: H9 1.083, O19 1.371, C23 1.335
C23: C3 1.462, H14 1.082, C22 1.335
F24: C15 1.318

Double bond: C22=C23
Aromatic bonds: C3:C12, C3:C16, C12:C21, C13:C18, C13:C21, C16:C18

SMILES: FC(F)(F)OCO/C=C\c1ccc(Cl)cc1

Atoms in the order of the SMILES: F24, C15, F10, F5, O1, C20, O19, C22, C23, C3, C16, C18, C13, Cl17, C21, C12